Computed bonds broken and formed (gas phase, 298.15 K, bond dissociation enthalpies in kJ/mol, from a machine-learned potential, ±1.9 kJ/mol)

C=CCNC=C + chlorine, ClCl → hydrogen chloride, Cl + C=CNC(Cl)C=C; broken H-C in C=CCNC=C 325.2, Cl-Cl in chlorine, ClCl 242.0; formed H-Cl in hydrogen chloride, Cl 431.1, C-Cl in C=CNC(Cl)C=C 272.8; ΔH 567.2 - 703.9 = -136.7 kJ/mol